Calculated positions (Å), relaxed molecules. Atoms in the order of the SMILES, hydrogens last

COc1ccc(/N=C\C=C/F)cc1

Double bonds: N7=C8, C9=C10
Aromatic bonds: C3:C4, C3:C13, C4:C5, C5:C6, C6:C12, C12:C13

atom x y z
C1 -3.167 1.237 2.205
O2 -1.969 0.648 2.669
C3 -1.159 0.085 1.730
C4 0.009 -0.509 2.212
C5 0.892 -1.121 1.342
C6 0.647 -1.119 -0.035
N7 1.551 -1.794 -0.885
C8 2.105 -1.167 -1.854
C9 2.004 0.260 -2.152
C10 2.565 0.816 -3.224
F11 3.220 0.091 -4.137
C12 -0.522 -0.537 -0.508
C13 -1.432 0.061 0.366
H14 -2.962 2.060 1.517
H15 -3.673 1.618 3.085
H16 -3.802 0.502 1.709
H17 0.196 -0.490 3.276
H18 1.785 -1.602 1.716
H19 2.751 -1.750 -2.502
H20 1.484 0.915 -1.469
H21 2.551 1.868 -3.465
H22 -0.740 -0.566 -1.567
H23 -2.335 0.494 -0.032

Cc1ccc(CBr)cc1

Aromatic bonds: C2:C3, C2:C9, C3:C4, C4:C5, C5:C8, C8:C9

atom x y z
C1 2.703 -0.142 -1.118
C2 1.328 -0.026 -0.525
C3 0.283 0.551 -1.247
C4 -0.997 0.629 -0.715
C5 -1.265 0.133 0.559
C6 -2.636 0.212 1.130
Br7 -3.693 -1.381 0.680
C8 -0.225 -0.442 1.286
C9 1.054 -0.518 0.750
H10 2.901 0.673 -1.811
H11 3.467 -0.127 -0.343
H12 2.806 -1.077 -1.669
H13 0.475 0.947 -2.236
H14 -1.795 1.076 -1.293
H15 -2.633 0.247 2.214
H16 -3.204 1.044 0.731
H17 -0.420 -0.835 2.276
H18 1.851 -0.964 1.330

C[Si](C)(C)[C@H](F)CCF

atom x y z
C1 0.308 -1.744 -1.414
Si2 0.228 0.085 -1.042
C3 1.939 0.793 -0.822
C4 -0.696 0.995 -2.377
C5 -0.723 0.311 0.585
F6 -0.855 1.705 0.813
C7 -0.073 -0.294 1.812
C8 -0.913 -0.134 3.058
F9 -2.093 -0.857 2.914
H10 -0.690 -2.183 -1.466
H11 0.874 -2.286 -0.656
H12 0.795 -1.917 -2.374
H13 2.506 0.249 -0.065
H14 1.884 1.838 -0.514
H15 2.504 0.747 -1.754
H16 -0.785 2.053 -2.128
H17 -0.180 0.915 -3.335
H18 -1.702 0.595 -2.505
H19 -1.743 -0.075 0.493
H20 0.897 0.179 1.982
H21 0.103 -1.358 1.638
H22 -1.183 0.907 3.219
H23 -0.400 -0.521 3.937

Cc1ccc([C@H]2CC[C@H](CN)C2=O)cc1

Double bond: C12=O13
Aromatic bonds: C2:C3, C2:C15, C3:C4, C4:C5, C5:C14, C14:C15

atom x y z
C1 -3.108 3.941 1.488
C2 -2.332 2.704 1.130
C3 -2.725 1.889 0.073
C4 -1.989 0.760 -0.276
C5 -0.837 0.412 0.425
C6 -0.026 -0.805 0.074
C7 -0.496 -1.688 -1.082
C8 0.750 -2.500 -1.446
C9 1.877 -1.472 -1.387
C10 3.280 -2.010 -1.146
N11 3.368 -2.589 0.195
C12 1.441 -0.524 -0.276
O13 2.163 0.274 0.271
C14 -0.447 1.223 1.494
C15 -1.183 2.349 1.836
H16 -3.023 4.161 2.550
H17 -2.734 4.806 0.940
H18 -4.163 3.827 1.245
H19 -3.620 2.133 -0.485
H20 -2.334 0.145 -1.096
H21 0.054 -1.441 0.966
H22 -1.352 -2.305 -0.817
H23 -0.781 -1.066 -1.932
H24 0.671 -2.978 -2.421
H25 0.935 -3.271 -0.697
H26 1.872 -0.877 -2.307
H27 4.002 -1.207 -1.313
H28 3.484 -2.796 -1.875
H29 4.184 -3.180 0.269
H30 3.486 -1.847 0.872
H31 0.442 0.972 2.054
H32 -0.860 2.962 2.669

CSCOC(=N)CF

Double bond: C5=N6

atom x y z
C1 -1.251 -2.364 1.118
S2 -2.332 -1.125 0.384
C3 -1.247 0.280 0.469
O4 -0.171 0.118 -0.467
C5 0.709 1.134 -0.495
N6 0.600 2.161 0.231
C7 1.783 0.828 -1.502
F8 2.687 1.866 -1.547
H9 -0.369 -2.517 0.503
H10 -1.818 -3.290 1.167
H11 -0.962 -2.071 2.125
H12 -0.832 0.401 1.468
H13 -1.823 1.168 0.218
H14 1.372 2.793 0.039
H15 1.343 0.702 -2.490
H16 2.309 -0.083 -1.223

N#CCC(=O)OCCCl

Double bond: C4=O5
Triple bond: N1#C2

atom x y z
N1 0.937 -2.268 3.436
C2 0.519 -2.055 2.381
C3 -0.026 -1.823 1.049
C4 0.429 -0.505 0.458
O5 1.107 0.316 1.010
O6 -0.055 -0.395 -0.787
C7 0.264 0.830 -1.461
C8 -0.596 1.976 -0.990
Cl9 -2.321 1.662 -1.305
H10 0.265 -2.632 0.380
H11 -1.115 -1.822 1.089
H12 1.311 1.074 -1.289
H13 0.092 0.621 -2.512
H14 -0.326 2.877 -1.533
H15 -0.480 2.145 0.074